## Computed proton affinities of CN(C[N+](=O)[O-])C(=O)CS(C)(=O)=O (gas phase, 298.15 K, ±0.6 kcal/mol)

ion formed,atom,proton affinity (kcal/mol)
CN(C[N+](=O)[O-])C(=[OH+])CS(C)(=O)=O,O,203.7